## Calculated geometry (gas phase, Å, at the energy minimum)

### O[C@@H](/N=C/c1ccccn1)c1ccccc1, C13H12N2O

Rotational constants (GHz): 1.310, 0.232, 0.214

28
C13H12N2O
N -0.120 3.252 -1.465
H 1.701 1.488 -4.394
H -2.712 -2.897 0.043
H -2.464 -4.498 1.913
C 0.459 2.056 -1.305
C -0.076 -2.254 2.785
O 1.917 -0.320 2.293
C 0.340 1.483 0.048
N 0.841 0.354 0.346
H -0.211 2.101 0.762
C -0.044 3.813 -2.673
H -1.275 -0.900 -0.077
H 2.383 -0.942 1.726
H 0.624 3.725 -4.710
C -0.884 -3.383 2.850
C 0.655 -0.103 1.710
C -1.977 -2.718 0.815
H 1.568 0.418 -2.122
H 0.669 -2.070 3.546
C -1.837 -3.618 1.865
C -0.211 -1.350 1.732
H 0.192 0.673 2.329
H -0.518 4.780 -2.777
C 0.596 3.221 -3.754
C 1.194 1.978 -3.575
H -0.769 -4.079 3.669
C -1.168 -1.589 0.748
C 1.126 1.381 -2.328

### O[C@@H](/N=C\c1ccccn1)c1ccccc1, C13H12N2O

Rotational constants (GHz): 0.772, 0.457, 0.389

28
C13H12N2O
H -1.198 3.073 0.617
C -1.840 -0.750 2.353
H 2.627 -0.948 1.413
C -0.537 2.238 0.389
H 2.656 -2.401 -2.620
H 1.174 1.684 1.011
C -2.800 -0.840 0.153
C 2.734 -1.839 -0.545
C 0.515 1.569 -1.678
H 1.378 -0.356 -3.259
H -2.226 0.732 -1.187
H 3.289 -2.704 -0.215
H -3.199 -2.280 1.696
C 2.381 -1.667 -1.876
H -1.732 -1.159 3.348
C -2.112 0.318 -0.196
C -1.274 0.946 0.725
H -3.443 -1.319 -0.572
N -0.275 2.346 -1.053
C 2.362 -0.859 0.368
H 0.590 1.747 -2.752
C 1.670 -0.531 -2.234
C 1.318 0.392 -1.248
C -1.152 0.407 2.005
H -0.510 0.900 2.721
C -2.664 -1.380 1.426
O 0.596 2.452 1.178
N 1.672 0.230 0.033

### O[C@@H](NNc1nnsn1)c1ccc2ccccc2c1, C12H11N5OS

Rotational constants (GHz): 0.975, 0.136, 0.128

30
C12H11N5OS
O -2.125 1.148 -0.123
C 2.746 2.100 -0.385
H 2.242 2.875 -0.947
C 1.970 1.086 0.227
N -3.482 -1.293 -0.084
H 0.054 1.847 -0.432
H -0.113 -1.715 1.926
C 0.556 1.068 0.123
H -3.085 1.138 -0.096
N -5.598 -1.694 -2.795
C -0.178 0.080 0.725
C 2.625 0.068 0.965
H -2.116 0.092 1.636
C 4.113 2.102 -0.267
N -3.280 -0.996 -2.431
S -4.303 -1.170 -3.681
C -1.680 0.048 0.633
C 4.765 1.088 0.469
C -3.972 -1.335 -1.365
H -1.648 -1.348 -0.839
C 0.479 -0.938 1.462
H 5.842 1.099 0.556
H 2.340 -1.720 2.142
C 4.037 0.094 1.070
C 1.842 -0.943 1.578
N -5.277 -1.739 -1.547
H 4.696 2.881 -0.737
H 4.532 -0.685 1.636
H -3.907 -1.995 0.503
N -2.074 -1.242 0.079